## Reaction enthalpies from bond strengths (computed, gas phase, 298.15 K, bond dissociation enthalpies in kcal/mol, ±0.5 kcal/mol)

C#Cc1cccc(CCl)c1 + O → OCCl + C#Cc1ccccc1
Broken: C-C in C#Cc1cccc(CCl)c1 100.7, O-H in O 118.6
Formed: C-O in OCCl 94.6, C-H in C#Cc1ccccc1 112.9
ΔH = 219.3 - 207.5 = 11.8 kcal/mol